**Calculated heats of reaction (gas phase, 298.15 K, from a machine-learned potential, ±0.02 eV)**

reaction: reaction enthalpy (eV) | Gibbs energy of reaction (eV)
CSCSCSC + OO ⇌ CSCSCS(C)=O + O: -2.284 | -2.210
CSCSCSC + ClCl ⇌ CSCSCSCCl + Cl: -1.196 | -1.149
CSC[SiH3] + OO ⇌ CS(=O)C[SiH3] + O: -2.311 | -2.214
CSC[SiH3] + ClCl ⇌ [SiH3]CSCCl + Cl: -1.202 | -1.172
CSCc1ccco1 + O[N+](=O)[O-] ⇌ CSCc1ccc([N+](=O)[O-])o1 + O: -1.118 | -1.057
CSCc1ccco1 + ClCl ⇌ ClCSCc1ccco1 + Cl: -1.238 | -1.197
CSCc1cccs1 + ClCl ⇌ ClCSCc1cccs1 + Cl: -1.231 | -1.187
CSCc1cccs1 + C ⇌ CSC + Cc1cccs1: 0.159 | 0.065
CSCc1ccncc1 + O[N+](=O)[O-] ⇌ CSCc1ccncc1[N+](=O)[O-] + O: -1.137 | -1.061
CSCc1ccncc1 + ClCl ⇌ CSC(Cl)c1ccncc1 + Cl: -1.187 | -1.161
ClCCSCBr + ClCl ⇌ ClCCSC(Cl)Br + Cl: -1.035 | -1.002
ClCCSCBr + ClCl ⇌ ClC(Cl)CSCBr + Cl: -1.153 | -1.102
ClCSCBr + O ⇌ OCSCBr + Cl: 0.146 | 0.162
ClCSCBr + Cl ⇌ ClCSCCl + Br: 0.106 | 0.118
ClCSCC1CC1 + [H][H] ⇌ CCCCSCCl: -1.521 | -1.195
ClCSCC1CC1 + C ⇌ CC1CC1 + CSCCl: 0.196 | 0.086
FC(F)(F)CSCBr + C ⇌ CCSCBr + FC(F)F: 0.286 | 0.194
FC(F)(F)CSCBr + ClCl ⇌ FC(F)(F)CSC(Cl)Br + Cl: -1.007 | -0.981
FC(F)(F)CSCCl + ClCl ⇌ FC(F)(F)C(Cl)SCCl + Cl: -0.970 | -0.943
FC(F)(F)CSCCl + OO ⇌ O=S(CCl)CC(F)(F)F + O: -1.990 | -1.940
FC(F)(F)CSCS + C ⇌ CCSCS + FC(F)F: 0.321 | 0.228
FC(F)(F)CSCS + OO ⇌ O=S(CS)CC(F)(F)F + O: -2.150 | -2.082
FCSCC1CC1 + ClCl ⇌ FCSCC1CC1Cl + Cl: -1.235 | -1.205
FCSCC1CC1 + [H][H] ⇌ CC(C)CSCF: -1.634 | -1.291